# Conformers, calculated (gas phase, atoms numbered as in the SMILES, hydrogens last, ±0.1 kcal/mol)

## CN(C[C@@H]1Cc2cnnnc21)[C@@]12CCCC[C@H]1NCC2

{"conformer": "1", "shape": "C1-N2-C3-C4 -80°; N2-C3-C4-C5 -80°; C1-N2-C12-C13 50°; N2 on C12 axial; C20 on C12 equatorial; N18 on C17 equatorial", "energy_above_the_lowest_kcal_per_mol": 0.00}
{"conformer": "2", "shape": "C1-N2-C3-C4 -80°; N2-C3-C4-C5 172°; C1-N2-C12-C13 -178°; N2 on C12 axial; C20 on C12 equatorial; N18 on C17 equatorial", "energy_above_the_lowest_kcal_per_mol": 1.13}
{"conformer": "3", "shape": "C1-N2-C3-C4 82°; N2-C3-C4-C5 177°; C1-N2-C12-C13 -161°; N2 on C12 axial; C20 on C12 equatorial; N18 on C17 equatorial", "energy_above_the_lowest_kcal_per_mol": 2.27}
{"conformer": "4", "shape": "C1-N2-C3-C4 -64°; N2-C3-C4-C5 -88°; C1-N2-C12-C13 -175°; N2 on C12 axial; C20 on C12 equatorial; N18 on C17 equatorial", "energy_above_the_lowest_kcal_per_mol": 2.29}

## CN(C[C@@H]1Cc2cnnnc21)[C@]12CCCC[C@@H]1NCC2

{"conformer": "1", "shape": "C1-N2-C3-C4 -84°; N2-C3-C4-C5 -76°; C1-N2-C12-C13 163°; N2 on C12 axial; C20 on C12 equatorial; N18 on C17 equatorial", "energy_above_the_lowest_kcal_per_mol": 0.00}
{"conformer": "2", "shape": "C1-N2-C3-C4 93°; N2-C3-C4-C5 79°; C1-N2-C12-C13 -45°; N2 on C12 axial; C20 on C12 equatorial; N18 on C17 equatorial", "energy_above_the_lowest_kcal_per_mol": 0.07}
{"conformer": "3", "shape": "C1-N2-C3-C4 77°; N2-C3-C4-C5 39°; C1-N2-C12-C13 -68°; N2 on C12 axial; C20 on C12 equatorial; N18 on C17 equatorial", "energy_above_the_lowest_kcal_per_mol": 0.57}
{"conformer": "4", "shape": "C1-N2-C3-C4 67°; N2-C3-C4-C5 -94°; C1-N2-C12-C13 -55°; N2 on C12 axial; C20 on C12 equatorial; N18 on C17 equatorial", "energy_above_the_lowest_kcal_per_mol": 0.65}
{"conformer": "5", "shape": "C1-N2-C3-C4 78°; N2-C3-C4-C5 -76°; C1-N2-C12-C13 179°; N2 on C12 axial; C20 on C12 equatorial; N18 on C17 equatorial", "energy_above_the_lowest_kcal_per_mol": 1.23}